Conformers (computed, gas phase, atoms numbered as in the SMILES, hydrogens last, from a machine-learned potential, ±0.4 kJ/mol)

O=C(/C=C\CC(F)(F)F)CCO

conformer	shape	relative energy (kJ/mol)
1	O1-C2-C3-C4 -2°; C3-C4-C5-C6 -179°; C4-C5-C6-F7 60°; O1-C2-C10-C11 3°; C2-C10-C11-O12 -63°; hydrogen bond O12-H···O1 2.18 Å	0.0
2	O1-C2-C3-C4 7°; C3-C4-C5-C6 170°; C4-C5-C6-F7 -60°; O1-C2-C10-C11 -3°; C2-C10-C11-O12 64°; hydrogen bond O12-H···O1 2.18 Å	0.1
3	O1-C2-C3-C4 -16°; C3-C4-C5-C6 -144°; C4-C5-C6-F7 -59°; O1-C2-C10-C11 3°; C2-C10-C11-O12 -64°; hydrogen bond O12-H···O1 2.17 Å	0.9
4	O1-C2-C3-C4 -7°; C3-C4-C5-C6 -170°; C4-C5-C6-F7 59°; O1-C2-C10-C11 -1°; C2-C10-C11-O12 180°	10.0

CP(C)CC(=O)C[C@H]1CO1

conformer	shape	relative energy (kJ/mol)
1	C1-P2-C4-C5 -56°; P2-C4-C5-O6 82°; C4-C5-C7-C8 157°; C5-C7-C8-C9 -150°	0.0
2	C1-P2-C4-C5 177°; P2-C4-C5-O6 -99°; C4-C5-C7-C8 81°; C5-C7-C8-C9 -145°	0.0
3	C1-P2-C4-C5 -176°; P2-C4-C5-O6 99°; C4-C5-C7-C8 -94°; C5-C7-C8-C9 -35°	1.8
4	C1-P2-C4-C5 -177°; P2-C4-C5-O6 94°; C4-C5-C7-C8 174°; C5-C7-C8-C9 97°	2.3
5	C1-P2-C4-C5 -173°; P2-C4-C5-O6 105°; C4-C5-C7-C8 -23°; C5-C7-C8-C9 -134°	3.3